**Conformers, calculated (isolated molecules, atoms numbered as in the SMILES, hydrogens last, machine-learned potential, ±0.1 kcal/mol)**

CN(C)Cc1cccc([SiH3])c1

conformer	shape	relative energy (kcal/mol)
1	C1-N2-C4-C5 -171°; N2-C4-C5-C6 50°	0.00
2	C1-N2-C4-C5 -172°; N2-C4-C5-C6 56°	0.03
3	C1-N2-C4-C5 66°; N2-C4-C5-C6 -126°	0.10
4	C1-N2-C4-C5 -63°; N2-C4-C5-C6 -90°	1.19
5	C1-N2-C4-C5 -63°; N2-C4-C5-C6 90°	1.20

CS(=O)(=O)CC(=O)c1cccc(C#N)c1

conformer	shape	relative energy (kcal/mol)
1	C1-S2-C5-C6 -66°; S2-C5-C6-O7 86°; C5-C6-C8-C9 16°	0.00
2	C1-S2-C5-C6 66°; S2-C5-C6-O7 -87°; C5-C6-C8-C9 167°	0.29

N#Cc1cc(C=O)n[nH]1

conformer	shape	relative energy (kcal/mol)
1	C4-C5-C6-O7 0°	0.00
2	C4-C5-C6-O7 -179°	3.56